Electron affinities of radicals, calculated (gas phase, 298.15 K, ±0.02 eV)

radical,anion,electron affinity (eV)
[NH]Cc1cccnc1-c1ccccc1,[NH-]Cc1cccnc1-c1ccccc1,1.438
[NH]Cc1cccnc1C=O,[NH-]Cc1cccnc1C=O,1.405